Bond dissociation enthalpy by substituent, calculated (gas phase, 298.15 K, ±0.5 kcal/mol)

substituent	molecule	product	bond dissociation enthalpy (kcal/mol)
ethynyl	C#CC(C)CC(C)(C)C	C#C[CH]C + [CH2]C(C)(C)C	76.0
formyl	CC(C=O)CC(C)(C)C	C[CH]C=O + [CH2]C(C)(C)C	77.5
acetyl	CC(=O)C(C)CC(C)(C)C	C[CH]C(C)=O + [CH2]C(C)(C)C	79.0
cyano	CC(C#N)CC(C)(C)C	C[CH]C#N + [CH2]C(C)(C)C	80.3
azidocarbonyl	CC(CC(C)(C)C)C(=O)N=[N+]=[N-]	C[CH]C(=O)N=[N+]=[N-] + [CH2]C(C)(C)C	80.5
mercapto	CC(S)CC(C)(C)C	C[CH]S + [CH2]C(C)(C)C	81.0
methoxycarbonyl	COC(=O)C(C)CC(C)(C)C	C[CH]C(=O)OC + [CH2]C(C)(C)C	81.7
carbamoyl	CC(CC(C)(C)C)C(N)=O	C[CH]C(N)=O + [CH2]C(C)(C)C	81.9
tert-butyl	CC(CC(C)(C)C)C(C)(C)C	C[CH]C(C)(C)C + [CH2]C(C)(C)C	84.2
isopropyl	CC(C)C(C)CC(C)(C)C	C[CH]C(C)C + [CH2]C(C)(C)C	84.6
ethyl	CCC(C)CC(C)(C)C	C[CH]CC + [CH2]C(C)(C)C	85.2
aminomethyl	CC(CN)CC(C)(C)C	C[CH]CN + [CH2]C(C)(C)C	86.1
hydroxymethyl	CC(CO)CC(C)(C)C	C[CH]CO + [CH2]C(C)(C)C	86.1
nitro	CC(CC(C)(C)C)[N+](=O)[O-]	C[CH][N+](=O)[O-] + [CH2]C(C)(C)C	86.4
bromo	CC(Br)CC(C)(C)C	C[CH]Br + [CH2]C(C)(C)C	86.9
acetoxy	CC(=O)OC(C)CC(C)(C)C	C[CH]OC(C)=O + [CH2]C(C)(C)C	88.2
H	CCCC(C)(C)C	[CH2]C + [CH2]C(C)(C)C	88.2
methylsulfonyl	CC(CC(C)(C)C)S(C)(=O)=O	C[CH]S(C)(=O)=O + [CH2]C(C)(C)C	88.5
trifluoromethyl	CC(CC(C)(C)C)C(F)(F)F	C[CH]C(F)(F)F + [CH2]C(C)(C)C	88.6
fluoro	CC(F)CC(C)(C)C	C[CH]F + [CH2]C(C)(C)C	90.1